Electron affinities of radicals, calculated (gas phase, 298.15 K, machine-learned potential, ±1.8 kJ/mol)

{"radical": "CC(=O)[C](Br)CO", "anion": "CC(=O)[C-](Br)CO", "electron_affinity_kj_per_mol": 227.7}
{"radical": "[CH2]C(=O)C(Br)CO", "anion": "[CH2-]C(=O)C(Br)CO", "electron_affinity_kj_per_mol": 260.9}
{"radical": "CC(=O)C(Br)C[O]", "anion": "CC(=O)C(Br)C[O-]", "electron_affinity_kj_per_mol": 271.7}